Reaction enthalpies from bond strengths (computed, isolated molecules, 298.15 K, bond dissociation enthalpies in kJ/mol, machine-learned potential, ±2 kJ/mol)

O=C(O)CC1=NNCC1 + O → OC1=NNCC1 + CC(=O)O
Broken: C-C in O=C(O)CC1=NNCC1 421.6, O-H in O 496.4
Formed: C-O in OC1=NNCC1 483.4, C-H in CC(=O)O 412.6
ΔH = 918.0 - 896.0 = 22.0 kJ/mol